Proton affinities of C=Cc1cc(N)nc(C(C)C)c1 (calculated, gas phase, 298.15 K, ±2 kJ/mol)

ion formed: atom; proton affinity (kJ/mol)
- C=Cc1cc(N)[nH+]c(C(C)C)c1: N; 978.2
- C=Cc1cc([NH3+])nc(C(C)C)c1: N; 889.0